Calculated enthalpies of isomers (isolated molecules, 298.15 K):

**C12H12FN3 (±0.03 eV)**

isomer,enthalpy above the lowest of these (eV)
CN(C)c1ccnc(-c2ccc(F)cc2)n1,0.017
Fc1cc(CCCc2ccncc2)ncn1,0.000

**C5H6O2S (±0.008 eV)**

isomer,enthalpy above the lowest of these (eV)
C[S@@](=O)/C=C/C=C=O,0.000
C[S@@](=O)/C=C\C=C=O,0.044